Calculated conformers (gas phase, atoms numbered as in the SMILES, hydrogens last, ±0.4 kJ/mol)

**COCCc1cccc(C(F)(F)F)c1**

conformer	shape	ΔE (kJ/mol)
1	C1-O2-C3-C4 -175°; O2-C3-C4-C5 68°; C3-C4-C5-C6 -78°; C8-C9-C10-F11 -22°	0.00
2	C1-O2-C3-C4 -177°; O2-C3-C4-C5 68°; C3-C4-C5-C6 -81°; C8-C9-C10-F11 -86°	0.05
3	C1-O2-C3-C4 -175°; O2-C3-C4-C5 68°; C3-C4-C5-C6 103°; C8-C9-C10-F11 24°	0.36
4	C1-O2-C3-C4 179°; O2-C3-C4-C5 179°; C3-C4-C5-C6 87°; C8-C9-C10-F11 -18°	0.71
5	C1-O2-C3-C4 -179°; O2-C3-C4-C5 -179°; C3-C4-C5-C6 98°; C8-C9-C10-F11 -84°	0.91

**C[Si](C)(C)NCOc1ccc[nH]1**

conformer	shape	ΔE (kJ/mol)
1	C1-Si2-N5-C6 -172°; Si2-N5-C6-O7 -64°; N5-C6-O7-C8 -66°; C6-O7-C8-C9 -19°	0.00
2	C1-Si2-N5-C6 -170°; Si2-N5-C6-O7 -65°; N5-C6-O7-C8 -67°; C6-O7-C8-C9 -16°	0.01
3	C1-Si2-N5-C6 37°; Si2-N5-C6-O7 68°; N5-C6-O7-C8 -177°; C6-O7-C8-C9 1°	3.43
4	C1-Si2-N5-C6 67°; Si2-N5-C6-O7 -74°; N5-C6-O7-C8 178°; C6-O7-C8-C9 -3°	3.72

**CC(C)[C@H]1CN[C@]23NCCCCC[C@@H]2[C@H](CN[C@@H]2CCCN2)C[C@H]13**

conformer	shape	ΔE (kJ/mol)
1	C1-C2-C4-C5 -62°; C14-C15-C16-N17 179°; C15-C16-N17-C18 180°; C16-N17-C18-C19 -77°	0.00
2	C1-C2-C4-C5 178°; C14-C15-C16-N17 63°; C15-C16-N17-C18 -178°; C16-N17-C18-C19 -71°	8.52
3	C1-C2-C4-C5 178°; C14-C15-C16-N17 172°; C15-C16-N17-C18 -177°; C16-N17-C18-C19 -166°	8.77
4	C1-C2-C4-C5 57°; C14-C15-C16-N17 69°; C15-C16-N17-C18 -173°; C16-N17-C18-C19 -73°	10.21
5	C1-C2-C4-C5 171°; C14-C15-C16-N17 173°; C15-C16-N17-C18 176°; C16-N17-C18-C19 -76°	12.98

**C#CCCN(C)/C=C\CC**

conformer	shape	ΔE (kJ/mol)
1	C2-C3-C4-N5 -179°; C3-C4-N5-C6 -72°; C4-N5-C7-C8 -154°; C7-C8-C9-C10 -94°	0.00
2	C2-C3-C4-N5 -179°; C3-C4-N5-C6 -69°; C4-N5-C7-C8 62°; C7-C8-C9-C10 141°	0.26
3	C2-C3-C4-N5 180°; C3-C4-N5-C6 -78°; C4-N5-C7-C8 43°; C7-C8-C9-C10 159°	0.46
4	C2-C3-C4-N5 -178°; C3-C4-N5-C6 -73°; C4-N5-C7-C8 54°; C7-C8-C9-C10 -104°	0.54

**COC(=O)[C@@H]1CC[C@@H](c2ccc(Cl)cc2)CC1**

conformer	shape	ΔE (kJ/mol)
1	C1-O2-C3-O4 1°; O2-C3-C5-C6 -157°; C7-C8-C9-C10 61°; C3 on C5 equatorial; C9 on C8 equatorial	0.00
2	C1-O2-C3-O4 0°; O2-C3-C5-C6 62°; C7-C8-C9-C10 -118°; C3 on C5 equatorial; C9 on C8 equatorial	2.84
3	C1-O2-C3-O4 -1°; O2-C3-C5-C6 -68°; C7-C8-C9-C10 -97°	26.74

**FC(F)/C=C/C=N/Cl**

conformer	shape	ΔE (kJ/mol)
1	F1-C2-C4-C5 -121°; C4-C5-C6-N7 -180°	0.00
2	F1-C2-C4-C5 5°; C4-C5-C6-N7 -19°	12.00